Calculated effects of one substituent (gas phase, 298.15 K, ±0.02 eV):

**Bond dissociation enthalpy**

{"substituent": "propargyl", "molecule": "C#CCCCS(C)=O", "product": "C#CC[CH]CS(C)=O + [H]", "bond_dissociation_enthalpy_ev": 4.255}
{"substituent": "trimethylsilyl", "molecule": "CS(=O)CC[Si](C)(C)C", "product": "CS(=O)C[CH][Si](C)(C)C + [H]", "bond_dissociation_enthalpy_ev": 4.161}
{"substituent": "ethyl", "molecule": "CCCCS(C)=O", "product": "CC[CH]CS(C)=O + [H]", "bond_dissociation_enthalpy_ev": 4.204}
{"substituent": "methoxycarbonyl", "molecule": "COC(=O)CCS(C)=O", "product": "COC(=O)[CH]CS(C)=O + [H]", "bond_dissociation_enthalpy_ev": 4.074}
{"substituent": "4-methylphenyl", "molecule": "Cc1ccc(CCS(C)=O)cc1", "product": "Cc1ccc([CH]CS(C)=O)cc1 + [H]", "bond_dissociation_enthalpy_ev": 3.762}
{"substituent": "2-thienyl", "molecule": "CS(=O)CCc1cccs1", "product": "CS(=O)C[CH]c1cccs1 + [H]", "bond_dissociation_enthalpy_ev": 3.669}
{"substituent": "4-aminophenyl", "molecule": "CS(=O)CCc1ccc(N)cc1", "product": "CS(=O)C[CH]c1ccc(N)cc1 + [H]", "bond_dissociation_enthalpy_ev": 3.734}
{"substituent": "dimethylamino", "molecule": "CN(C)CCS(C)=O", "product": "CN(C)[CH]CS(C)=O + [H]", "bond_dissociation_enthalpy_ev": 3.839}
{"substituent": "cyanomethyl", "molecule": "CS(=O)CCCC#N", "product": "CS(=O)C[CH]CC#N + [H]", "bond_dissociation_enthalpy_ev": 4.270}
{"substituent": "dimethylphosphino", "molecule": "CP(C)CCS(C)=O", "product": "CP(C)[CH]CS(C)=O + [H]", "bond_dissociation_enthalpy_ev": 4.068}
{"substituent": "carboxymethyl", "molecule": "CS(=O)CCCC(=O)O", "product": "CS(=O)C[CH]CC(=O)O + [H]", "bond_dissociation_enthalpy_ev": 4.156}
{"substituent": "amino", "molecule": "CS(=O)CCN", "product": "CS(=O)C[CH]N + [H]", "bond_dissociation_enthalpy_ev": 3.815}

{"substituent": "amino", "molecule": "CC(C)CC(C)CN", "product": "CC(C)C[CH]CN + [CH3]", "bond_dissociation_enthalpy_ev": 3.821}
{"substituent": "methylsulfonyl", "molecule": "CC(C)CC(C)CS(C)(=O)=O", "product": "CC(C)C[CH]CS(C)(=O)=O + [CH3]", "bond_dissociation_enthalpy_ev": 3.710}
{"substituent": "hydroxy", "molecule": "CC(C)CC(C)CO", "product": "CC(C)C[CH]CO + [CH3]", "bond_dissociation_enthalpy_ev": 3.830}
{"substituent": "ethynyl", "molecule": "C#CCC(C)CC(C)C", "product": "C#CC[CH]CC(C)C + [CH3]", "bond_dissociation_enthalpy_ev": 3.877}
{"substituent": "ethyl", "molecule": "CCCC(C)CC(C)C", "product": "CCC[CH]CC(C)C + [CH3]", "bond_dissociation_enthalpy_ev": 3.792}
{"substituent": "hydroxymethyl", "molecule": "CC(C)CC(C)CCO", "product": "CC(C)C[CH]CCO + [CH3]", "bond_dissociation_enthalpy_ev": 3.796}
{"substituent": "aminomethyl", "molecule": "CC(C)CC(C)CCN", "product": "CC(C)C[CH]CCN + [CH3]", "bond_dissociation_enthalpy_ev": 3.783}
{"substituent": "mercapto", "molecule": "CC(C)CC(C)CS", "product": "CC(C)C[CH]CS + [CH3]", "bond_dissociation_enthalpy_ev": 3.783}
{"substituent": "vinyl", "molecule": "C=CCC(C)CC(C)C", "product": "C=CC[CH]CC(C)C + [CH3]", "bond_dissociation_enthalpy_ev": 3.820}
{"substituent": "isopropyl", "molecule": "CC(C)CC(C)CC(C)C", "product": "CC(C)C[CH]CC(C)C + [CH3]", "bond_dissociation_enthalpy_ev": 3.778}
{"substituent": "formyl", "molecule": "CC(C)CC(C)CC=O", "product": "CC(C)C[CH]CC=O + [CH3]", "bond_dissociation_enthalpy_ev": 3.813}
{"substituent": "cyclopropyl", "molecule": "CC(C)CC(C)CC1CC1", "product": "CC(C)C[CH]CC1CC1 + [CH3]", "bond_dissociation_enthalpy_ev": 3.800}

**Deprotonation enthalpy**

{"substituent": "H", "molecule": "Cc1ccc(CCCN)cc1", "product": "Cc1ccc(CCC[NH-])cc1", "deprotonation_enthalpy_ev": 16.959}
{"substituent": "amino", "molecule": "Cc1ccc(CC(N)CN)cc1", "product": "Cc1ccc(CC(N)C[NH-])cc1", "deprotonation_enthalpy_ev": 16.769}
{"substituent": "propargyl", "molecule": "C#CCC(CN)Cc1ccc(C)cc1", "product": "C#CCC(C[NH-])Cc1ccc(C)cc1", "deprotonation_enthalpy_ev": 16.737}
{"substituent": "allyl", "molecule": "C=CCC(CN)Cc1ccc(C)cc1", "product": "C=CCC(C[NH-])Cc1ccc(C)cc1", "deprotonation_enthalpy_ev": 16.811}
{"substituent": "fluoro", "molecule": "Cc1ccc(CC(F)CN)cc1", "product": "Cc1ccc(CC(F)C[NH-])cc1", "deprotonation_enthalpy_ev": 16.712}
{"substituent": "isopropenyl", "molecule": "C=C(C)C(CN)Cc1ccc(C)cc1", "product": "C=C(C)C(C[NH-])Cc1ccc(C)cc1", "deprotonation_enthalpy_ev": 16.830}
{"substituent": "acetoxy", "molecule": "CC(=O)OC(CN)Cc1ccc(C)cc1", "product": "CC(=O)OC(C[NH-])Cc1ccc(C)cc1", "deprotonation_enthalpy_ev": 16.754}
{"substituent": "hydroxy", "molecule": "Cc1ccc(CC(O)CN)cc1", "product": "Cc1ccc(CC(O)C[NH-])cc1", "deprotonation_enthalpy_ev": 16.535}